# Tautomers (computed, gas phase, 298.15 K, ±1.5 kJ/mol)

| tautomer A | tautomer B | ΔH (A to B) (kJ/mol) | ΔG (A to B) (kJ/mol) |
| --- | --- | --- | --- |
| O=C(OCS)C(O)Br | O=C(Br)C(O)OCS | 45 | 44 |
| O=C(OCS)C(O)Br | OC(Br)=C(O)OCS | 124 | 122 |
| O=C(OCS)C(O)Cl | OC(Cl)=C(O)OCS | 121 | 119 |
| O=C(OCS)C(O)Cl | O=C(Cl)C(O)OCS | 40 | 39 |
| O=C(OCS)C(O)F | O=C(F)C(O)OCS | 28 | 27 |
| O=C(OCS)C(O)F | OC(F)=C(O)OCS | 133 | 131 |
| O=C(OCS)C(O)S | OC(=S)C(O)OCS | 62 | 63 |
| O=C(OCS)C(O)S | O=C(S)C(O)OCS | 29 | 30 |
| O=C(OCS)C(O)S | OC(S)=C(O)OCS | 114 | 112 |
| O=CC(O)C(=O)OCF | O=CC(=O)C(O)OCF | 62 | 61 |
| O=CC(O)C(=O)OCF | O=C(CO)C(=O)OCF | 4 | 3 |
| O=CC(O)C(=O)OCF | O=C(OCF)C(O)=CO | -14 | -12 |
| O=CC(O)C(=O)OCF | O=CC(O)=C(O)OCF | 40 | 42 |
| O=CCOC(=O)C(O)S | O=CCOC(O)C(O)=S | 41 | 47 |
| O=CCOC(=O)C(O)S | O=CCOC(O)=C(O)S | 100 | 102 |
| O=CCOC(=O)C(O)S | OC=COC(O)C(O)=S | 72 | 74 |
| O=CCOC(=O)C(O)S | OC=COC(O)=C(O)S | 127 | 129 |